**Calculated bond lengths and angles (isolated molecules, atoms numbered as in the SMILES, hydrogens last)**

Cc1ccncc1OC(F)(F)F:

bond: length (Å)
C1-C2: 1.497
C2:C3: 1.393
C3:C4: 1.388
C4:N5: 1.335
N5:C6: 1.332
C6:C7: 1.387
C7-O8: 1.400
O8-C9: 1.348
C9-F10: 1.335
C9-F11: 1.319
C9-F12: 1.332
C7:C2: 1.389

angle: value (degrees)
C1-C2-C3: 122.4
C1-C2-C7: 122.3
C3-C2-C7: 115.3
C2-C3-C4: 120.0
C3-C4-N5: 123.8
C4-N5-C6: 116.8
N5-C6-C7: 122.7
C6-C7-O8: 119.1
C6-C7-C2: 121.4
O8-C7-C2: 119.3
C7-O8-C9: 116.1
O8-C9-F10: 112.3
O8-C9-F11: 107.7
O8-C9-F12: 112.6

C=C[C@@H](O)[C@@]12CC[C@@H](Cl)[C@@H]1[C@@H](F)[C@@H](Cl)[C@@H]2NC(C)=O:

bond: length (Å)
C1=C2: 1.331
C2-C3: 1.501
C3-O4: 1.405
C3-C5: 1.547
C5-C6: 1.542
C6-C7: 1.529
C7-C8: 1.518
C8-Cl9: 1.784
C8-C10: 1.531
C10-C11: 1.521
C11-F12: 1.385
C11-C13: 1.516
C13-Cl14: 1.769
C13-C15: 1.524
C15-N16: 1.442
N16-C17: 1.356
C17-C18: 1.504
C17=O19: 1.224
C10-C5: 1.563
C15-C5: 1.557

angle: value (degrees)
C1-C2-C3: 123.9
C2-C3-O4: 108.4
C2-C3-C5: 112.7
O4-C3-C5: 110.8
C3-C5-C6: 111.6
C3-C5-C10: 112.3
C3-C5-C15: 109.7
C6-C5-C10: 105.2
C6-C5-C15: 113.9
C10-C5-C15: 104.0
C5-C6-C7: 105.3
C6-C7-C8: 102.1
C7-C8-Cl9: 113.9
C7-C8-C10: 105.2